# Bonds broken and formed, calculated (isolated molecules, 298.15 K, bond dissociation enthalpies in kJ/mol, from a machine-learned potential, ±3 kJ/mol)

O=C(Cc1ccc([N+](=O)[O-])cc1)CC(O)CO + hydrogen bromide (Br) → OCC(O)Br + CC(=O)Cc1ccc([N+](=O)[O-])cc1; broken C-C in O=C(Cc1ccc([N+](=O)[O-])cc1)CC(O)CO 348.8, Br-H in hydrogen bromide (Br) 364.7; formed C-Br in OCC(O)Br 293.7, C-H in CC(=O)Cc1ccc([N+](=O)[O-])cc1 403.1; ΔH 713.5 - 696.8 = 16.7 kJ/mol